Computed dissociation curves (gas phase, molecules kept rigid in the shapes that they have in contact, zero with the same shapes far apart, ±0.1 kcal/mol)

CC(N)=O and BrBr, O···Br

distance (Å)	energy (kcal/mol)
2.16	-2.5
2.36	-6.9
2.56	-7.8
2.76	-7.3
2.96	-6.3
3.26	-4.7
3.56	-3.3
4.06	-1.8
4.56	-1.1
5.56	-0.3
6.56	-0.1
8.56	0.0

CN(C)CBr and c1ccsc1, Br···S

distance (Å)	energy (kcal/mol)
3.67	-3.1
3.87	-4.3
4.07	-4.6
4.27	-4.4
4.47	-4.0
4.77	-3.3
5.07	-2.6
5.57	-1.7
6.07	-1.1
7.07	-0.5
8.07	-0.2
10.07	-0.1

C=C and CBr, C···Br

distance (Å)	energy (kcal/mol)
3.50	-1.1
3.70	-2.0
3.90	-2.2
4.10	-2.1
4.30	-1.8
4.60	-1.4
4.90	-1.0
5.40	-0.6
5.90	-0.4
6.90	-0.1
7.90	-0.1
9.90	0.0

C=C(C)/C=C/S and CSC, S···S

distance (Å)	energy (kcal/mol)
3.44	-3.3
3.64	-5.1
3.84	-5.6
4.04	-5.3
4.24	-4.7
4.54	-3.8
4.84	-2.9
5.34	-1.8
5.84	-1.1
6.84	-0.5
7.84	-0.2
9.84	-0.1

FCC(F)F and CN(C)C, C···N

distance (Å)	energy (kcal/mol)
2.96	-2.2
3.16	-4.5
3.36	-5.0
3.56	-4.7
3.76	-4.2
4.06	-3.2
4.36	-2.4
4.86	-1.5
5.36	-0.9
6.36	-0.4
7.36	-0.2
9.36	-0.1

CC#CCC#N and CN, C···N

distance (Å)	energy (kcal/mol)
2.82	-2.0
3.02	-4.3
3.22	-4.9
3.42	-4.6
3.62	-4.0
3.92	-3.0
4.22	-2.2
4.72	-1.3
5.22	-0.8
6.22	-0.4
7.22	-0.2
9.22	-0.1